Bond lengths and angles (computed, isolated molecules, atoms numbered as in the SMILES, hydrogens last)

ON[C@@H]1C[C@@H]2CCCO[C@@H]2CN1:

bond     length (Å)
O1-N2    1.444
N2-C3    1.453
C3-C4    1.521
C4-C5    1.529
C5-C6    1.529
C6-C7    1.526
C7-C8    1.518
C8-O9    1.418
O9-C10   1.421
C10-C11  1.519
C11-N12  1.456
N12-C3   1.458
C10-C5   1.529

angle       value (degrees)
O1-N2-C3    107.6
N2-C3-C4    111.1
N2-C3-N12   111.3
C4-C3-N12   113.0
C3-C4-C5    110.9
C4-C5-C6    112.5
C4-C5-C10   110.7
C6-C5-C10   109.6
C5-C6-C7    111.1
C6-C7-C8    109.9
C7-C8-O9    111.5
C8-O9-C10   111.8
O9-C10-C11  107.0
O9-C10-C5   111.1

ON[C@@H]1C[C@H]2CCCO[C@@H]2CN1:

bond     length (Å)
O1-N2    1.439
N2-C3    1.471
C3-C4    1.524
C4-C5    1.525
C5-C6    1.522
C6-C7    1.526
C7-C8    1.520
C8-O9    1.418
O9-C10   1.416
C10-C11  1.512
C11-N12  1.461
N12-C3   1.443
C10-C5   1.523

angle       value (degrees)
O1-N2-C3    106.6
N2-C3-C4    107.9
N2-C3-N12   112.4
C4-C3-N12   109.9
C3-C4-C5    111.7
C4-C5-C6    113.3
C4-C5-C10   109.5
C6-C5-C10   109.4
C5-C6-C7    109.6
C6-C7-C8    110.3
C7-C8-O9    111.9
C8-O9-C10   111.2
O9-C10-C11  108.3
O9-C10-C5   111.1

C[C@H](c1cc[nH]c1)[C@]1([C@@H](C)c2ccccc2)CC[C@@H](F)CC1:

bond     length (Å)
C1-C2    1.535
C2-C3    1.504
C3:C4    1.428
C4:C5    1.373
C5:N6    1.367
N6:C7    1.371
C2-C8    1.572
C8-C9    1.572
C9-C10   1.531
C9-C11   1.515
C11:C12  1.397
C12:C13  1.390
C13:C14  1.390
C14:C15  1.390
C15:C16  1.391
C8-C17   1.542
C17-C18  1.527
C18-C19  1.510
C19-F20  1.397
C19-C21  1.511
C21-C22  1.530
C7:C3    1.374
C22-C8   1.540
C16:C11  1.397

angle      value (degrees)
C1-C2-C3   108.3
C1-C2-C8   114.5
C3-C2-C8   114.1
C2-C3-C4   127.9
C2-C3-C7   125.6
C4-C3-C7   106.4
C3-C4-C5   107.8
C4-C5-N6   107.8
C5-N6-C7   109.5
N6-C7-C3   108.5
C2-C8-C9   110.2
C2-C8-C17  110.2
C2-C8-C22  110.2
C9-C8-C17  108.9

C[C@H](c1cc[nH]c1)[C@]1([C@@H](C)c2ccccc2)CC[C@H](F)CC1:

bond     length (Å)
C1-C2    1.532
C2-C3    1.505
C3:C4    1.428
C4:C5    1.373
C5:N6    1.367
N6:C7    1.370
C2-C8    1.566
C8-C9    1.570
C9-C10   1.532
C9-C11   1.514
C11:C12  1.397
C12:C13  1.390
C13:C14  1.391
C14:C15  1.390
C15:C16  1.392
C8-C17   1.546
C17-C18  1.526
C18-C19  1.519
C19-F20  1.404
C19-C21  1.519
C21-C22  1.529
C7:C3    1.376
C22-C8   1.547
C16:C11  1.398

angle      value (degrees)
C1-C2-C3   109.5
C1-C2-C8   115.3
C3-C2-C8   113.4
C2-C3-C4   128.2
C2-C3-C7   125.4
C4-C3-C7   106.3
C3-C4-C5   107.8
C4-C5-N6   107.8
C5-N6-C7   109.5
N6-C7-C3   108.5
C2-C8-C9   106.7
C2-C8-C17  110.3
C2-C8-C22  109.9
C9-C8-C17  110.5